Reaction thermochemistry, calculated (isolated molecules, 298.15 K, ±3 kJ/mol):

reaction	ΔH (kJ/mol)	Gibbs energy of reaction (kJ/mol)
CC(=O)Oc1ccc(S)[nH]1 + O[N+](=O)[O-] (nitric acid) ⇌ CC(=O)Oc1cc([N+](=O)[O-])c(S)[nH]1 + O (water)	-124.7	-117.2
CC(=O)c1ccc(-c2ccccc2)[nH]1 + ClCl (chlorine) ⇌ O=C(CCl)c1ccc(-c2ccccc2)[nH]1 + Cl (hydrogen chloride)	-101.0	-96.0
CC(=O)c1ccc(C(=O)O)[nH]1 + NO (hydroxylamine) ⇌ CC(=NO)c1ccc(C(=O)O)[nH]1 + O (water)	-43.8	-34.1